One bond to hydrogen stretched or pressed, calculated positions (Å) and forces (eV/Å, ±0.009). Atoms in the order of the SMILES, hydrogens last

| molecule | bond | relaxed length (Å) | length (Å) | force on H, away from its neighbour (eV/Å) | energy above the relaxed shape (eV) |
| --- | --- | --- | --- | --- | --- |
| O=C1C[C@@H](S)C(=O)N1 | C4–H11 | 1.086 | 1.412 | -4.394 | 0.978 |
| CS/C=C(\C)CF | C5–H12 | 1.087 | 1.000 | 3.777 | 0.152 |

**O=C1C[C@@H](S)C(=O)N1**

{"atoms": ["O", "C", "C", "C", "S", "C", "O", "N", "H", "H", "H", "H", "H"],
 "positions": [[0.326, 2.175, -1.675], [0.224, 1.177, -1.013], [0.616, 0.986, 0.441], [0.244, -0.46, 0.775], [-1.047, -0.519, 2.048], [-0.299, -1.04, -0.525], [-0.68, -2.167, -0.707], [-0.279, -0.033, -1.466], [1.681, 1.181, 0.545], [0.082, 1.72, 1.043], [1.354, -1.23, 1.186], [-1.357, -1.806, 1.851], [-0.61, -0.162, -2.409]],
 "forces": [[-0.005, -0.043, 0.037], [-0.006, -0.002, -0.032], [0.178, -0.091, 0.072], [2.806, -2.017, 1.329], [0.246, -0.035, -0.157], [0.252, -0.3, 0.13], [-0.048, 0.048, -0.018], [0.038, 0.076, 0.054], [-0.02, 0.016, -0.009], [-0.006, -0.015, 0.025], [-3.417, 2.375, -1.419], [-0.005, 0.006, -0.008], [-0.013, -0.018, -0.004]]}

**CS/C=C(\C)CF**

{"atoms": ["C", "S", "C", "C", "C", "C", "F", "H", "H", "H", "H", "H", "H", "H", "H", "H"],
 "positions": [[1.412, 2.604, 0.867], [0.596, 1.749, -0.491], [0.261, 0.222, 0.294], [-0.406, -0.792, -0.272], [-0.991, -0.748, -1.649], [-0.581, -2.06, 0.492], [-1.94, -2.332, 0.667], [0.742, 2.712, 1.716], [2.319, 2.083, 1.163], [1.676, 3.591, 0.496], [0.647, 0.127, 1.302], [-0.827, 0.131, -2.096], [-2.066, -0.918, -1.606], [-0.563, -1.537, -2.272], [-0.166, -2.912, -0.048], [-0.127, -1.998, 1.48]],
 "forces": [[0.031, 0.014, -0.019], [-0.006, -0.013, -0.006], [-0.011, -0.003, -0.026], [-0.02, -0.058, 0.029], [-0.558, -3.155, 1.581], [-0.01, 0.0, 0.028], [0.018, 0.003, -0.003], [-0.009, -0.004, 0.009], [-0.015, 0.005, 0.002], [-0.001, -0.01, 0.011], [0.0, 0.0, 0.005], [0.627, 3.323, -1.682], [-0.022, -0.072, 0.031], [-0.024, -0.031, 0.048], [-0.005, 0.005, -0.008], [0.004, -0.003, -0.001]]}